**Conformers (computed, isolated molecules, atoms numbered as in the SMILES, hydrogens last, ±0.1 kcal/mol)**

Clc1ccc(/C=C\OC[C@@H]2CO2)cc1

conformer,shape,ΔE (kcal/mol)
1,C4-C5-C6-C7 178°; C6-C7-O8-C9 -179°; C7-O8-C9-C10 -69°; O8-C9-C10-C11 156°,0.00
2,C4-C5-C6-C7 3°; C6-C7-O8-C9 171°; C7-O8-C9-C10 -73°; O8-C9-C10-C11 154°,0.02
3,C4-C5-C6-C7 176°; C6-C7-O8-C9 -164°; C7-O8-C9-C10 79°; O8-C9-C10-C11 -99°,0.87
4,C4-C5-C6-C7 -175°; C6-C7-O8-C9 165°; C7-O8-C9-C10 -81°; O8-C9-C10-C11 -94°,1.10

Clc1ccc(CO/C=C/Oc2ccccc2)cc1

conformer,shape,ΔE (kcal/mol)
1,C4-C5-C6-O7 -144°; C5-C6-O7-C8 65°; C6-O7-C8-C9 5°; C8-C9-O10-C11 129°; C9-O10-C11-C12 -17°,0.00
2,C4-C5-C6-O7 34°; C5-C6-O7-C8 66°; C6-O7-C8-C9 6°; C8-C9-O10-C11 131°; C9-O10-C11-C12 164°,0.03
3,C4-C5-C6-O7 -33°; C5-C6-O7-C8 -73°; C6-O7-C8-C9 5°; C8-C9-O10-C11 134°; C9-O10-C11-C12 -20°,1.71

Clc1ccc(CO/C=C\Oc2ccccc2)cc1

conformer,shape,ΔE (kcal/mol)
1,C4-C5-C6-O7 58°; C5-C6-O7-C8 67°; C6-O7-C8-C9 -115°; C8-C9-O10-C11 130°; C9-O10-C11-C12 -17°,0.00
2,C4-C5-C6-O7 33°; C5-C6-O7-C8 68°; C6-O7-C8-C9 -132°; C8-C9-O10-C11 138°; C9-O10-C11-C12 158°,0.39
3,C4-C5-C6-O7 -167°; C5-C6-O7-C8 84°; C6-O7-C8-C9 -14°; C8-C9-O10-C11 125°; C9-O10-C11-C12 -13°,1.15
4,C4-C5-C6-O7 -45°; C5-C6-O7-C8 177°; C6-O7-C8-C9 -145°; C8-C9-O10-C11 50°; C9-O10-C11-C12 32°,1.38
5,C4-C5-C6-O7 -127°; C5-C6-O7-C8 71°; C6-O7-C8-C9 -157°; C8-C9-O10-C11 76°; C9-O10-C11-C12 25°,1.44